Reaction enthalpies from bond strengths, computed (isolated molecules, 298.15 K, bond dissociation enthalpies in kJ/mol, ±2 kJ/mol)

C=C(C)CC=NC + ammonia (N) -> CN=CN + isobutene (C=C(C)C)
Broken: C-C in C=C(C)CC=NC 321.3, N-H in ammonia (N) 448.6
Formed: C-N in CN=CN 405.4, C-H in isobutene (C=C(C)C) 372.2
ΔH = 769.9 - 777.6 = -7.7 kJ/mol

N#CCC(=S)OCCCl + hydrogen chloride (Cl) -> N#CCC(=S)OCCl + chloromethane (CCl)
Broken: C-C in N#CCC(=S)OCCCl 367.0, Cl-H in hydrogen chloride (Cl) 431.1
Formed: C-Cl in N#CCC(=S)OCCl 340.9, C-H in chloromethane (CCl) 414.8
ΔH = 798.1 - 755.7 = 42.4 kJ/mol

O=C(O)CC(O)C(=O)CO + methane (C) -> propionic acid (CCC(=O)O) + O=C(CO)CO
Broken: C-C in O=C(O)CC(O)C(=O)CO 290.3, C-H in methane (C) 438.0
Formed: C-C in propionic acid (CCC(=O)O) 362.8, C-H in O=C(CO)CO 338.1
ΔH = 728.3 - 700.9 = 27.4 kJ/mol

CS(=O)(=O)COc1cnc2ncnnc2c1Cl + hydrogen chloride (Cl) -> CS(=O)(=O)COc1c(Cl)nc2ncnnc2c1Cl + hydrogen ([H][H])
Broken: C-H in CS(=O)(=O)COc1cnc2ncnnc2c1Cl 436.2, Cl-H in hydrogen chloride (Cl) 431.1
Formed: C-Cl in CS(=O)(=O)COc1c(Cl)nc2ncnnc2c1Cl 368.3, H-H in hydrogen ([H][H]) 435.4
ΔH = 867.3 - 803.7 = 63.6 kJ/mol

O=CC(=O)C=O + chlorine (ClCl) -> O=CC(=O)C(=O)Cl + hydrogen chloride (Cl)
Broken: C-H in O=CC(=O)C=O 331.3, Cl-Cl in chlorine (ClCl) 242.0
Formed: C-Cl in O=CC(=O)C(=O)Cl 297.8, H-Cl in hydrogen chloride (Cl) 431.1
ΔH = 573.3 - 728.9 = -155.6 kJ/mol